## Geometry and vibrations (calculated, isolated molecules, Å, at the energy minimum)

### C[S@@](=O)c1cc(S(C)(=O)=O)on1, C5H7NO4S2

Frequencies (harmonic, cm-1): 19, 37, 88, 95, 146, 173, 208, 232, 258, 293, 313, 330, 354, 406, 423, 490, 514, 573, 661, 679, 693, 783, 864, 925, 954, 966, 974, 980, 990, 997, 1064, 1130, 1190, 1230, 1333, 1356, 1375, 1406, 1451, 1454, 1458, 1462, 1470, 1587, 3046, 3060, 3159, 3163, 3167, 3180, 3296
Zero-point energy: 337.7 kJ/mol
Entropy at 298.15 K (vibrations below 60 cm^-1 counted as 60): 467.7 J/(mol K)
Rotational constants (GHz): 1.898, 0.362, 0.339

19
C[S@@](=O)c1cc(S(C)(=O)=O)on1
H -0.264 2.005 -2.991
C -0.433 0.547 -0.489
O 0.819 1.036 -0.531
O -1.621 2.837 -0.692
H 2.697 -0.611 2.617
H 1.056 -0.905 3.292
H -1.327 -1.276 0.355
S 1.509 -2.267 1.395
H -1.993 2.166 -3.412
C -1.248 1.551 -2.913
O -2.906 0.737 -1.069
H -1.258 0.538 -3.305
C 1.954 -1.361 2.881
S -1.718 1.515 -1.217
N 1.656 0.134 0.119
C -0.484 -0.641 0.158
O 0.318 -3.083 1.702
C 0.874 -0.832 0.525
H 2.368 -2.089 3.574

### C[S@@](=O)c1cc([N+](=O)[O-])on1, C4H4N2O4S

Frequencies (harmonic, cm-1): 27, 58, 114, 115, 203, 221, 236, 288, 355, 370, 433, 508, 553, 599, 676, 694, 763, 828, 860, 942, 954, 974, 989, 1005, 1077, 1132, 1270, 1334, 1378, 1401, 1452, 1453, 1471, 1602, 1629, 3049, 3162, 3166, 3305
Zero-point energy: 243.1 kJ/mol
Entropy at 298.15 K (vibrations below 60 cm^-1 counted as 60): 424.6 J/(mol K)
Rotational constants (GHz): 2.667, 0.516, 0.449

15
C[S@@](=O)c1cc([N+](=O)[O-])on1
H 2.501 -0.364 1.070
C -1.476 -0.608 -0.885
O 1.890 2.003 -0.282
C -0.530 0.352 -0.986
S 1.162 1.595 0.934
H 1.522 -0.104 2.555
N -0.707 -0.391 1.156
H 2.977 0.896 2.249
H -0.193 0.897 -1.847
O -2.184 -0.739 -3.023
O -3.088 -2.073 -1.550
C 2.145 0.364 1.795
O -1.616 -1.073 0.355
N -2.323 -1.192 -1.898
C -0.080 0.435 0.356

### CSc1cc(C(F)(F)F)on1, C5H4F3NOS

Frequencies (harmonic, cm-1): 36, 58, 118, 122, 176, 203, 255, 274, 379, 400, 445, 526, 548, 590, 656, 721, 737, 759, 826, 928, 972, 985, 986, 1010, 1082, 1210, 1211, 1229, 1342, 1363, 1400, 1468, 1471, 1488, 1664, 3064, 3166, 3166, 3289
Zero-point energy: 241.2 kJ/mol
Entropy at 298.15 K (vibrations below 60 cm^-1 counted as 60): 425.6 J/(mol K)
Rotational constants (GHz): 2.827, 0.455, 0.422

15
CSc1cc(C(F)(F)F)on1
C 1.080 0.870 -0.531
C -2.115 -2.156 1.299
H -0.848 1.786 -0.995
C -0.261 0.998 -0.561
C -0.701 -0.173 0.128
O 1.460 -0.246 0.099
F 2.976 2.170 -0.100
S -2.357 -0.600 0.425
F 2.916 1.097 -1.961
H -1.594 -2.867 0.665
F 1.635 2.807 -1.666
N 0.306 -0.916 0.522
H -3.112 -2.520 1.531
H -1.553 -1.992 2.213
C 2.168 1.742 -1.068

### CSc1cc(C(N)=O)no1, C5H6N2O2S

Frequencies (harmonic, cm-1): 49, 75, 119, 119, 208, 215, 252, 296, 342, 360, 510, 533, 562, 647, 661, 681, 743, 780, 814, 952, 982, 984, 1006, 1010, 1090, 1107, 1214, 1334, 1362, 1476, 1479, 1493, 1505, 1579, 1626, 1771, 3055, 3151, 3161, 3301, 3602, 3745
Zero-point energy: 298.8 kJ/mol
Entropy at 298.15 K (vibrations below 60 cm^-1 counted as 60): 417.5 J/(mol K)
Rotational constants (GHz): 3.031, 0.615, 0.513

16
CSc1cc(C(N)=O)no1
H 0.735 -0.841 -0.832
S 1.357 2.377 -1.087
N -1.197 0.778 1.289
C 2.238 1.199 -2.122
H 1.545 0.657 -2.761
H 2.912 1.788 -2.738
H 2.816 0.509 -1.512
H -2.677 -2.447 2.438
C 0.227 -0.104 -0.240
O -0.473 1.797 0.680
H -2.550 -0.708 2.490
O -0.920 -2.680 0.638
N -2.281 -1.591 2.098
C -0.772 -0.330 0.736
C 0.366 1.249 -0.224
C -1.325 -1.653 1.147

### CSc1cc(C)on1, C5H7NOS

Frequencies (harmonic, cm-1): 69, 112, 160, 166, 190, 280, 330, 395, 476, 619, 675, 690, 739, 790, 912, 978, 985, 1005, 1014, 1028, 1070, 1127, 1285, 1361, 1393, 1418, 1467, 1474, 1486, 1489, 1499, 1653, 3056, 3062, 3127, 3154, 3163, 3163, 3279
Zero-point energy: 301.1 kJ/mol
Entropy at 298.15 K (vibrations below 60 cm^-1 counted as 60): 379.5 J/(mol K)
Rotational constants (GHz): 5.570, 0.992, 0.851

15
CSc1cc(C)on1
H 0.410 1.855 2.979
H -1.365 -1.365 -3.812
H -2.062 -0.246 -2.613
H 0.764 0.191 3.440
S 0.305 -0.583 -2.367
H 2.168 0.472 -0.060
C 0.499 0.489 1.354
H -1.682 -1.918 -2.148
C 0.101 -0.165 -0.692
N -1.052 -0.254 -0.078
H 2.012 1.175 2.661
C -1.379 -1.077 -2.764
C 0.949 0.956 2.688
O -0.801 0.166 1.238
C 1.133 0.304 0.173

### CSc1cc(Oc2ccccc2)no1, C10H9NO2S

Frequencies (harmonic, cm-1): 8, 19, 33, 77, 142, 167, 186, 246, 250, 345, 397, 417, 421, 482, 506, 621, 622, 628, 697, 698, 727, 734, 767, 793, 839, 848, 922, 937, 977, 981, 985, 1001, 1002, 1021, 1043, 1046, 1096, 1110, 1172, 1184, 1233, 1263, 1320, 1349, 1365, 1473, 1479, 1490, 1493, 1510, 1530, 1610, 1646, 1649, 3066, 3165, 3171, 3187, 3196, 3208, 3215, 3221, 3292
Zero-point energy: 450.2 kJ/mol
Entropy at 298.15 K (vibrations below 60 cm^-1 counted as 60): 469.7 J/(mol K)
Rotational constants (GHz): 2.317, 0.253, 0.240

23
CSc1cc(Oc2ccccc2)no1
C 0.638 -0.760 0.364
H 5.794 0.285 -1.885
C -4.026 1.009 0.422
N 0.767 0.312 -0.375
O 2.113 0.281 -0.794
H 1.986 -2.432 1.021
H -1.609 -0.559 -1.381
C -2.312 0.127 1.867
O -0.499 -1.109 0.985
C -1.647 -0.354 0.752
S 4.374 -1.103 -0.653
C 1.828 -1.522 0.475
C -3.510 0.812 1.696
H 4.636 1.274 -0.967
C 4.754 0.391 -1.588
C -2.149 -0.176 -0.529
H -1.890 -0.042 2.847
C -3.344 0.514 -0.686
H -4.955 1.545 0.290
H -3.744 0.662 -1.678
H -4.036 1.191 2.561
C 2.706 -0.808 -0.276
H 4.125 0.463 -2.469